Vibrations, calculated (gas phase, harmonic)

c1[nH]nnc1/N=N/[C@@H]1N[C@@H]2CCN[C@H]2[C@@H]2CCCCO[C@H]21, C13H21N7O:

Vibrational wavenumbers, cm⁻¹: 15, 35, 44, 53, 85, 102, 108, 139, 149, 179, 207, 245, 261, 292, 306, 320, 352, 386, 404, 424, 437, 464, 523, 552, 567, 585, 601, 607, 648, 663, 698, 732, 795, 815, 826, 829, 836, 856, 875, 911, 921, 935, 948, 973, 981, 999, 1031, 1036, 1040, 1048, 1064, 1074, 1085, 1093, 1114, 1119, 1128, 1144, 1166, 1169, 1185, 1189, 1194, 1201, 1230, 1234, 1244, 1256, 1268, 1281, 1292, 1298, 1306, 1313, 1325, 1338, 1346, 1360, 1363, 1369, 1373, 1392, 1393, 1400, 1405, 1415, 1416, 1425, 1450, 1487, 1489, 1492, 1495, 1502, 1505, 1515, 1536, 1557, 1576, 2919, 2952, 2982, 2994, 2999, 3010, 3028, 3030, 3032, 3035, 3062, 3063, 3070, 3079, 3081, 3097, 3119, 3308, 3500, 3556, 3665
Zero-point energy: 945 kJ/mol
Entropy at 298.15 K (vibrations below 60 cm^-1 counted as 60): 573.7 J/(mol K)
Rotational constants (GHz): 0.469, 0.180, 0.136

CS(=O)(=O)c1cc(F)on1, C4H4FNO3S:

Vibrational wavenumbers, cm⁻¹: 17, 107, 145, 190, 260, 273, 330, 332, 442, 456, 522, 550, 666, 696, 708, 784, 787, 942, 963, 981, 1004, 1028, 1134, 1196, 1330, 1359, 1391, 1422, 1453, 1458, 1512, 1677, 3068, 3174, 3192, 3307
Zero-point energy: 232 kJ/mol
Entropy at 298.15 K (vibrations below 60 cm^-1 counted as 60): 395.3 J/(mol K)
Rotational constants (GHz): 2.945, 0.707, 0.644

N#Cc1ccc([C@@H]2CO2)cc1, C9H7NO:

Vibrational wavenumbers, cm⁻¹: 57, 88, 128, 188, 210, 328, 359, 408, 495, 506, 554, 569, 650, 691, 741, 809, 848, 861, 873, 908, 976, 996, 1011, 1039, 1101, 1125, 1158, 1174, 1196, 1218, 1232, 1280, 1317, 1336, 1416, 1453, 1527, 1551, 1615, 1664, 2281, 3110, 3141, 3184, 3199, 3210, 3211, 3213
Zero-point energy: 360 kJ/mol
Entropy at 298.15 K (vibrations below 60 cm^-1 counted as 60): 395.6 J/(mol K)
Rotational constants (GHz): 4.148, 0.561, 0.512

C[P@@](CF)c1nc(CCCc2cccc(Br)c2)ccc1S, C16H18BrFNPS:

Vibrational wavenumbers, cm⁻¹: 14, 34, 36, 40, 46, 78, 81, 96, 126, 150, 175, 179, 181, 200, 213, 242, 255, 267, 275, 310, 312, 326, 328, 375, 387, 410, 435, 444, 453, 488, 509, 587, 599, 647, 676, 680, 703, 705, 750, 773, 791, 811, 833, 835, 848, 876, 889, 899, 910, 916, 933, 965, 980, 984, 990, 1014, 1042, 1051, 1060, 1069, 1095, 1114, 1154, 1165, 1169, 1184, 1226, 1240, 1245, 1253, 1266, 1277, 1308, 1315, 1334, 1335, 1359, 1370, 1382, 1391, 1459, 1463, 1467, 1478, 1483, 1488, 1491, 1494, 1512, 1586, 1616, 1620, 1642, 2647, 3028, 3034, 3035, 3037, 3041, 3075, 3082, 3096, 3109, 3130, 3141, 3170, 3178, 3192, 3193, 3195, 3214
Zero-point energy: 795 kJ/mol
Entropy at 298.15 K (vibrations below 60 cm^-1 counted as 60): 645.5 J/(mol K)
Rotational constants (GHz): 0.274, 0.199, 0.158

CC(=O)c1ccc(-c2ccccc2)cn1, C13H11NO:

Vibrational wavenumbers, cm⁻¹: 46, 52, 78, 89, 136, 157, 202, 249, 299, 373, 409, 414, 415, 480, 518, 548, 602, 603, 625, 647, 694, 710, 762, 785, 804, 860, 876, 934, 959, 970, 991, 1007, 1008, 1014, 1023, 1046, 1048, 1065, 1103, 1114, 1148, 1175, 1203, 1263, 1308, 1314, 1322, 1328, 1357, 1395, 1411, 1466, 1474, 1483, 1509, 1541, 1601, 1629, 1637, 1653, 1753, 3058, 3131, 3169, 3170, 3180, 3183, 3189, 3193, 3200, 3211, 3220
Zero-point energy: 542 kJ/mol
Entropy at 298.15 K (vibrations below 60 cm^-1 counted as 60): 467.0 J/(mol K)
Rotational constants (GHz): 2.267, 0.265, 0.243